# Conformers of OB(O)c1ccnc(C2CC2)n1 (calculated, isolated molecules, atoms numbered as in the SMILES, hydrogens last, machine-learned potential, ±0.4 kJ/mol)

| conformer | shape | ΔE (kJ/mol) |
| --- | --- | --- |
| 1 | H13-O1-B2-O3 180°; O1-B2-O3-H14 0°; O1-B2-C4-C5 -180°; N7-C8-C9-C10 -35°; hydrogen bond O1-H···N12 2.23 Å | 0.00 |
| 2 | H13-O1-B2-O3 0°; O1-B2-O3-H14 180°; O1-B2-C4-C5 0°; N7-C8-C9-C10 145°; hydrogen bond O3-H···N12 2.24 Å | 1.49 |
| 3 | H13-O1-B2-O3 1°; O1-B2-O3-H14 0°; O1-B2-C4-C5 -179°; N7-C8-C9-C10 -35° | 35.28 |